Electron affinities of radicals, computed (isolated molecules, 298.15 K, machine-learned potential, ±1.8 kJ/mol):

radical	anion	electron affinity (kJ/mol)
C#CCOC([CH2])=O	C#CCOC([CH2-])=O	185.2
CSCCC[S]	CSCCC[S-]	206.0
CC([O])CC[N+](=O)[O-]	CC([O-])CC[N+](=O)[O-]	246.3
[C]#CCOC(C)=O	[C-]#CCOC(C)=O	319.2
[C]#CC(=S)CSC	[C-]#CC(=S)CSC	363.8
[C]#Cc1nc(C(F)(F)F)cs1	[C-]#Cc1nc(C(F)(F)F)cs1	381.1